Geometry (computed, isolated molecules, Å, at the energy minimum):

18
C7H6BrClN2O
C 2.1873 -1.5947 0.2518
C 1.0395 -0.8221 2.0009
H 1.1947 -1.4661 -1.6619
Br 0.9775 -0.4847 3.8515
H -2.0674 -0.4281 -0.2214
H -1.1542 1.9268 0.7936
C -0.9933 1.1800 -1.2002
C -1.4918 2.1904 -0.2089
C 0.0179 -0.7183 -0.0070
Cl 3.6156 -2.3068 -0.3851
C 1.1380 -1.2835 -0.6009
C -1.1682 -0.2921 -0.8190
H -1.2269 -0.8689 -1.7384
H -1.1555 3.1843 -0.4855
N -0.0347 -0.4786 1.3129
O -0.4565 1.4763 -2.2413
H -2.5826 2.1610 -0.1973
N 2.1604 -1.3749 1.5562

Structure: CC(=O)Cc1cc(Cl)nc(Br)n1

14
C2H6N6
H 0.7264 -1.6934 1.8244
H 1.0227 -0.4556 2.8781
C -0.0640 0.0253 -0.2296
H -0.8589 -1.0596 -2.6720
H -1.4197 -1.4191 -0.0031
C 0.5516 0.1415 1.0344
N -0.7905 -1.0613 -0.7066
N 0.1969 1.1156 -0.9355
N 0.4619 -0.7575 2.0957
N -1.5015 -0.8575 -1.9180
H 1.2973 2.7413 -0.3591
N 0.9328 1.8466 -0.0985
H -1.7342 0.1282 -2.0013
N 1.1793 1.3055 1.0911

Structure: NNc1n[nH]nc1N

22
C7H11FO3
O 0.1463 -0.3369 -2.2449
H 1.8874 -0.3369 1.8773
H 1.9456 1.1547 0.9332
H -0.4001 -1.1325 2.8259
H -0.6527 -0.2958 -4.0920
O 0.5958 1.5966 -1.1979
F -1.8275 -0.3996 -0.0271
C -0.8624 -0.4461 2.1136
C 1.0185 -0.4953 -0.0533
C -0.3315 0.4301 -3.3547
H -1.1627 1.0570 -3.0431
H 1.9202 -0.9950 -0.4082
H 0.4627 1.0582 -3.7500
O 0.1044 -1.5649 0.1873
H -1.6270 -2.1294 0.9561
H -0.4753 1.4873 1.2471
C -1.0701 -1.2050 0.8238
C 0.0350 0.7618 1.8800
C 1.3202 0.3055 1.2011
H -1.8369 -0.1589 2.5059
C 0.5494 0.3923 -1.2056
H 0.2607 1.2530 2.8253

Structure: COC(=O)[C@H]1CCC[C@@H](F)O1

34
C9H21N3S
C -0.8455 -1.9153 -0.0877
H -2.8902 -2.4639 -1.9575
H 0.8621 -1.2095 0.9595
H -2.5858 -0.9755 0.3362
H -0.6693 -0.5524 1.5210
H 1.9514 -0.2607 -1.1566
H -0.0613 3.1343 -0.6924
H 2.8571 1.0644 0.4115
H 1.1502 1.0419 -2.0311
C -0.1703 1.9704 1.8099
H -0.8212 0.8363 -0.5442
C 0.2772 -0.8682 -2.3445
H -2.8235 -3.2834 -0.5535
H -1.1857 2.1575 1.4551
H -0.7013 -0.4965 -2.6495
N -2.1526 -1.4082 -0.4714
N -3.0636 -2.3844 -0.9646
H 0.8646 -1.0650 -3.2407
H -0.2082 1.1768 2.5548
C 0.1546 0.4773 -0.1997
H -0.0741 -3.5790 0.8270
H 1.6417 2.7763 -0.9990
H 2.0994 0.4137 1.8691
C 0.9762 0.1388 -1.4451
H -1.2706 -2.8538 1.6693
H 2.5296 2.1170 1.7833
C 0.8908 2.8877 -0.2185
C -0.0889 -0.7912 0.6242
S 0.0557 -2.4811 -1.5671
H 1.1878 3.7348 0.4009
C 0.7630 1.6297 0.6447
C 2.1412 1.2772 1.2052
H 0.1801 2.8714 2.3147
N -0.9707 -3.1173 0.7368

Structure: CC(C)(C)[C@H]1CCS[C@](N)(NN)C1

15
C3H8O3S
C -1.2979 -1.4297 0.0184
C -0.4225 1.5958 -0.3391
H -0.5896 1.6406 -1.4132
S 0.3001 -1.1209 -0.7305
H -0.0691 2.5671 0.0003
H -2.0558 -0.8437 -0.4980
H -1.4952 -2.4900 -0.1178
H 1.2101 -0.4641 1.4534
C 0.6341 0.5786 -0.0203
O 1.2915 -1.9143 0.0695
H -1.2511 -1.1801 1.0757
H 2.5074 0.3347 -0.3873
O 0.7605 0.3946 1.3414
O 1.8261 0.9733 -0.6281
H -1.3486 1.3581 0.1755

Structure: C[S@](=O)C(C)(O)O

30
C11H16N2S
H -3.1660 3.6968 -0.1465
C 0.0459 -2.4140 1.2044
N -2.6027 1.8755 -2.9066
C -3.2564 2.5998 -1.9981
H -4.3097 2.7750 -2.1697
H 2.1232 1.0947 0.1676
C 2.2547 -3.0892 1.9484
C -2.6194 3.1120 -0.8746
C 0.4521 -0.2368 -0.0515
H 2.8840 -3.3248 2.8029
C 1.0473 1.1629 -0.0054
H 0.6171 1.7182 0.8307
H -0.6292 -0.1702 -0.2125
H 0.4766 -4.3074 2.2011
H 0.3096 -0.4623 2.0734
S 2.4761 -1.3311 1.5171
C 0.6881 -1.0312 1.2212
H -0.7592 1.0933 -3.3957
C 0.8049 1.9512 -1.2925
H 2.5595 -3.7077 1.1057
H 1.3044 2.9185 -1.2220
H 1.2369 1.4190 -2.1421
C -0.6542 2.1931 -1.5460
H -1.0249 -2.3407 1.3973
H 0.1804 -2.8556 0.2132
H 0.8721 -0.7929 -0.8949
C 0.7696 -3.2581 2.2415
C -1.3065 1.6803 -2.6687
N -1.3232 2.9136 -0.6395
H 0.5488 -2.8820 3.2418

Structure: c1cnc(CCC[C@H]2CCCS2)cn1